## Bond dissociation enthalpies, computed (isolated molecules, 298.15 K, machine-learned potential, ±2 kJ/mol)

### COC1CCN(Cc2ccccc2)C1

bond  radicals formed                 bond dissociation enthalpy (kJ/mol)
C-N   COC1CC[N]C1 + [CH2]c1ccccc1     282
C-H   COC1CCN([CH]c2ccccc2)C1 + [H]   344
C-O   [CH3] + [O]C1CCN(Cc2ccccc2)C1   349
C-O   C[O] + [CH]1CCN(Cc2ccccc2)C1    355
C-H   COC1[CH]N(Cc2ccccc2)CC1 + [H]   376
C-H   COC1C[CH]N(Cc2ccccc2)C1 + [H]   383
C-H   CO[C]1CCN(Cc2ccccc2)C1 + [H]    398
C-C   [CH2]N1CCC(OC)C1 + [c]1ccccc1   399
C-H   [CH2]OC1CCN(Cc2ccccc2)C1 + [H]  401
C-H   COC1[CH]CN(Cc2ccccc2)C1 + [H]   415
C-H   COC1CCN(Cc2c[c]ccc2)C1 + [H]    470
C-H   COC1CCN(Cc2[c]cccc2)C1 + [H]    471
C-H   COC1CCN(Cc2cc[c]cc2)C1 + [H]    472

### COC1CCN(NC(C)=O)C1

bond  radicals formed               bond dissociation enthalpy (kJ/mol)
N-N   COC1CC[N]C1 + CC([NH])=O      292
C-N   COC1CCN([NH])C1 + C[C]=O      317
N-H   COC1CCN([N]C(C)=O)C1 + [H]    339
C-O   [CH3] + CC(=O)NN1CCC([O])C1   347
C-O   C[O] + CC(=O)NN1C[CH]CC1      354
C-C   COC1CCN(N[C]=O)C1 + [CH3]     367
C-H   COC1[CH]N(NC(C)=O)CC1 + [H]   382
C-H   COC1C[CH]N(NC(C)=O)C1 + [H]   390
C-H   CO[C]1CCN(NC(C)=O)C1 + [H]    397
C-H   [CH2]OC1CCN(NC(C)=O)C1 + [H]  401
C-H   [CH2]C(=O)NN1CCC(OC)C1 + [H]  412
C-H   COC1[CH]CN(NC(C)=O)C1 + [H]   416

### COC1CCN(O)C1

bond  radicals formed         bond dissociation enthalpy (kJ/mol)
N-O   COC1CC[N]C1 + [OH]      254
O-H   COC1CCN([O])C1 + [H]    307
C-O   [CH3] + [O]C1CCN(O)C1   339
C-O   C[O] + ON1C[CH]CC1      356
C-H   COC1[CH]N(O)CC1 + [H]   392
C-H   COC1C[CH]N(O)C1 + [H]   394
C-H   CO[C]1CCN(O)C1 + [H]    398
C-H   [CH2]OC1CCN(O)C1 + [H]  400
C-H   COC1[CH]CN(O)C1 + [H]   417

### COC1CCN(OC)C1

bond  radicals formed          bond dissociation enthalpy (kJ/mol)
C-O   COC1CCN([O])C1 + [CH3]   220
N-O   COC1CC[N]C1 + C[O]       221
C-O   [CH3] + CON1CCC([O])C1   345
C-O   C[O] + CON1C[CH]CC1      356
C-H   COC1[CH]N(OC)CC1 + [H]   393
C-H   COC1C[CH]N(OC)C1 + [H]   396
C-H   CO[C]1CCN(OC)C1 + [H]    399
C-H   [CH2]OC1CCN(OC)C1 + [H]  400
C-H   [CH2]ON1CCC(OC)C1 + [H]  403
C-H   COC1[CH]CN(OC)C1 + [H]   417

### COC1CCN(S(C)(=O)=O)C1

bond  radicals formed                  bond dissociation enthalpy (kJ/mol)
N-S   COC1CC[N]C1 + C[S](=O)=O         300
C-S   COC1CCN([S](=O)=O)C1 + [CH3]     308
C-O   [CH3] + CS(=O)(=O)N1CCC([O])C1   352
C-O   C[O] + CS(=O)(=O)N1C[CH]CC1      362
C-H   COC1[CH]N(S(C)(=O)=O)CC1 + [H]   387
C-H   COC1C[CH]N(S(C)(=O)=O)C1 + [H]   391
C-H   [CH2]OC1CCN(S(C)(=O)=O)C1 + [H]  402
C-H   CO[C]1CCN(S(C)(=O)=O)C1 + [H]    405
C-H   COC1[CH]CN(S(C)(=O)=O)C1 + [H]   419
C-H   [CH2]S(=O)(=O)N1CCC(OC)C1 + [H]  433

### COC1CCN(SC)C1

bond  radicals formed          bond dissociation enthalpy (kJ/mol)
C-S   COC1CCN([S])C1 + [CH3]   235
N-S   COC1CC[N]C1 + C[S]       251
C-O   [CH3] + CSN1CCC([O])C1   347
C-O   C[O] + CSN1C[CH]CC1      355
C-H   COC1[CH]N(SC)CC1 + [H]   373
C-H   COC1C[CH]N(SC)C1 + [H]   383
C-H   [CH2]SN1CCC(OC)C1 + [H]  394
C-H   [CH2]OC1CCN(SC)C1 + [H]  401
C-H   CO[C]1CCN(SC)C1 + [H]    402
C-H   COC1[CH]CN(SC)C1 + [H]   415

### COC1CCN(c2ccccc2)C1

bond  radicals formed                bond dissociation enthalpy (kJ/mol)
C-O   [CH3] + [O]C1CCN(c2ccccc2)C1   350
C-O   C[O] + [CH]1CCN(c2ccccc2)C1    358
C-H   COC1[CH]N(c2ccccc2)CC1 + [H]   369
C-H   COC1C[CH]N(c2ccccc2)C1 + [H]   377
C-H   CO[C]1CCN(c2ccccc2)C1 + [H]    400
C-H   [CH2]OC1CCN(c2ccccc2)C1 + [H]  401
C-N   COC1CC[N]C1 + [c]1ccccc1       405
C-H   COC1[CH]CN(c2ccccc2)C1 + [H]   417
C-H   COC1CCN(c2c[c]ccc2)C1 + [H]    469
C-H   COC1CCN(c2[c]cccc2)C1 + [H]    470
C-H   COC1CCN(c2cc[c]cc2)C1 + [H]    476

### CON1CCC(C(C)(C)C)C1

bond  radicals formed                bond dissociation enthalpy (kJ/mol)
C-O   [CH3] + CC(C)(C)C1CCN([O])C1   217
N-O   C[O] + CC(C)(C)C1CC[N]C1       218
C-C   CON1C[CH]CC1 + C[C](C)C        349
C-C   CON1CCC([C](C)C)C1 + [CH3]     362
C-H   CON1[CH]C(C(C)(C)C)CC1 + [H]   387
C-H   CON1[CH]CC(C(C)(C)C)C1 + [H]   390
C-H   CON1CC[C](C(C)(C)C)C1 + [H]    400
C-H   [CH2]ON1CCC(C(C)(C)C)C1 + [H]  402
C-H   CON1C[CH]C(C(C)(C)C)C1 + [H]   408
C-H   [CH2]C(C)(C)C1CCN(OC)C1 + [H]  425